**Calculated proton affinities (gas phase, 298.15 K, ±2 kJ/mol)**

**Cc1cn[nH]c1C(F)F**

ion formed: atom, proton affinity (kJ/mol)
- Cc1c[nH+][nH]c1C(F)F: N, 887.2

**Cc1cn[nH]n1**

- Cc1cn[nH][nH+]1: N, 850.0
- Cc1c[nH+][nH]n1: N, 845.1

**Cc1cnc(C#N)o1**

- Cc1c[nH+]c(C#N)o1: N, 838.6
- Cc1cnc(C#[NH+])o1: N, 773.0

**Cc1cnc(C(C)(C)C)c(Nc2c[nH]cn2)c1**

- Cc1c[nH+]c(C(C)(C)C)c(Nc2c[nH]cn2)c1: N, 1011.9
- Cc1cnc(C(C)(C)C)c(Nc2c[nH]c[nH+]2)c1: N, 962.3
- Cc1cnc(C(C)(C)C)c([NH2+]c2c[nH]cn2)c1: N, 921.1

**Cc1cnc(C(C)C)o1**

- Cc1c[nH+]c(C(C)C)o1: N, 938.0

**Cc1cnc(C(F)F)[nH]1**

- Cc1c[nH+]c(C(F)F)[nH]1: N, 926.5

**Cc1cnc(C(N)=O)c2cc(C(C)(C)C)nnc12**

- Cc1cnc(C(N)=O)c2cc(C(C)(C)C)[nH+]nc12: N, 952.5
- Cc1cnc(C(N)=O)c2cc(C(C)(C)C)n[nH+]c12: N, 941.1
- Cc1c[nH+]c(C(N)=O)c2cc(C(C)(C)C)nnc12: N, 912.4
- Cc1cnc(C(N)=[OH+])c2cc(C(C)(C)C)nnc12: O, 884.3

**Cc1cnc(C(N)=O)o1**

- Cc1c[nH+]c(C(N)=O)o1: N, 899.4
- Cc1cnc(C(N)=[OH+])o1: O, 881.8

**Cc1cnc(CC2(OC(F)(F)F)CNCC3CCCCC32)nc1**

- Cc1cnc(CC2(OC(F)(F)F)C[NH2+]CC3CCCCC32)nc1: N, 988.8
- Cc1cnc(CC2(OC(F)(F)F)CNCC3CCCCC32)[nH+]c1: N, 971.0

**Cc1cnc(CNc2ccc3c(c2)CCC3)[nH]1**

- Cc1c[nH+]c(CNc2ccc3c(c2)CCC3)[nH]1: N, 995.8
- Cc1cnc(C[NH2+]c2ccc3c(c2)CCC3)[nH]1: N, 960.4

**Cc1cnc(Cl)cc1Cl**

- Cc1c[nH+]c(Cl)cc1Cl: N, 904.1

**Cc1cnc(F)s1**

- Cc1c[nH+]c(F)s1: N, 877.6